## Vibrations, calculated (isolated molecules, harmonic)

### CCO[C@H]1C[C@@H]2SCN[C@@]2(CNC(N)=O)N1, C9H18N4O2S

Vibrational wavenumbers, cm⁻¹: 24, 41, 56, 71, 84, 108, 144, 176, 188, 220, 249, 265, 295, 320, 352, 403, 420, 441, 456, 480, 492, 508, 535, 556, 570, 602, 643, 675, 702, 775, 788, 799, 830, 855, 882, 895, 907, 916, 956, 990, 1015, 1037, 1055, 1076, 1101, 1106, 1117, 1122, 1135, 1167, 1184, 1190, 1208, 1221, 1236, 1264, 1289, 1313, 1320, 1334, 1344, 1366, 1378, 1391, 1400, 1419, 1421, 1429, 1471, 1486, 1497, 1501, 1504, 1515, 1521, 1558, 1636, 1761, 3006, 3036, 3044, 3045, 3079, 3079, 3091, 3093, 3120, 3133, 3137, 3143, 3157, 3509, 3560, 3588, 3612, 3706
Zero-point energy: 765 kJ/mol
Entropy at 298.15 K (vibrations below 60 cm^-1 counted as 60): 536.6 J/(mol K)
Rotational constants (GHz): 0.497, 0.426, 0.257

### CCO[C@H]1CC[C@@H](B(O)O)O[C@H]1/C=N\OC(C)=O, C10H18BNO6

Vibrational wavenumbers, cm⁻¹: 23, 33, 41, 49, 58, 65, 102, 116, 131, 163, 176, 191, 201, 220, 227, 251, 276, 327, 365, 414, 429, 452, 469, 487, 501, 512, 531, 556, 573, 601, 634, 662, 699, 739, 806, 823, 840, 867, 887, 899, 931, 937, 949, 970, 1007, 1027, 1032, 1062, 1068, 1072, 1092, 1101, 1113, 1127, 1136, 1156, 1205, 1212, 1240, 1250, 1272, 1305, 1319, 1332, 1339, 1360, 1379, 1380, 1388, 1395, 1409, 1418, 1422, 1428, 1470, 1471, 1474, 1482, 1486, 1496, 1501, 1518, 1708, 1836, 2937, 3003, 3012, 3030, 3040, 3041, 3065, 3073, 3082, 3094, 3096, 3119, 3130, 3150, 3184, 3196, 3826, 3902
Zero-point energy: 775 kJ/mol
Entropy at 298.15 K (vibrations below 60 cm^-1 counted as 60): 596.6 J/(mol K)
Rotational constants (GHz): 0.696, 0.218, 0.193

### CCO[C@H]1CC[C@](Br)(N(C)C)[C@](C)(C(=O)O)[C@H](N(C)CNO)C1, C15H30BrN3O4

Vibrational wavenumbers, cm⁻¹: 34, 37, 46, 50, 62, 69, 86, 103, 122, 127, 131, 138, 149, 168, 174, 194, 197, 207, 223, 233, 242, 254, 255, 289, 291, 306, 322, 342, 356, 367, 377, 414, 416, 421, 433, 450, 464, 476, 488, 519, 536, 553, 582, 606, 632, 663, 698, 720, 760, 811, 822, 839, 857, 866, 879, 885, 917, 939, 974, 995, 1007, 1033, 1045, 1048, 1070, 1074, 1084, 1095, 1107, 1113, 1116, 1124, 1137, 1144, 1155, 1158, 1168, 1177, 1189, 1190, 1196, 1216, 1242, 1258, 1266, 1278, 1306, 1313, 1327, 1340, 1352, 1360, 1367, 1379, 1381, 1391, 1393, 1407, 1410, 1423, 1434, 1440, 1444, 1445, 1461, 1474, 1480, 1485, 1488, 1492, 1492, 1501, 1503, 1504, 1508, 1510, 1514, 1518, 1521, 1533, 1534, 1548, 1784, 2937, 2960, 2985, 2991, 3004, 3008, 3019, 3048, 3053, 3056, 3078, 3081, 3084, 3086, 3111, 3114, 3116, 3119, 3128, 3130, 3134, 3146, 3151, 3165, 3167, 3182, 3189, 3467, 3754, 3834
Zero-point energy: 1216 kJ/mol
Entropy at 298.15 K (vibrations below 60 cm^-1 counted as 60): 718.8 J/(mol K)
Rotational constants (GHz): 0.227, 0.193, 0.148

### CCO[C@H]1CC[C@](Br)(N(C)C)[C@](C)(C(=O)O)[C@@H](N(C)CNO)C1, C15H30BrN3O4

Vibrational wavenumbers, cm⁻¹: 38, 43, 44, 47, 68, 72, 93, 106, 121, 127, 144, 154, 155, 171, 186, 189, 219, 227, 235, 242, 252, 258, 272, 289, 292, 300, 310, 328, 333, 344, 371, 375, 386, 404, 406, 418, 456, 482, 491, 510, 524, 553, 558, 579, 608, 626, 671, 719, 774, 795, 804, 845, 876, 895, 904, 911, 918, 929, 968, 1006, 1021, 1030, 1056, 1074, 1075, 1084, 1088, 1102, 1111, 1114, 1125, 1131, 1141, 1148, 1153, 1163, 1172, 1183, 1188, 1210, 1217, 1221, 1235, 1260, 1274, 1298, 1310, 1315, 1322, 1334, 1345, 1361, 1365, 1382, 1391, 1394, 1401, 1403, 1415, 1420, 1423, 1436, 1444, 1446, 1463, 1475, 1478, 1483, 1489, 1495, 1495, 1500, 1502, 1506, 1510, 1510, 1514, 1519, 1523, 1529, 1540, 1548, 1792, 2950, 2970, 2984, 3004, 3008, 3012, 3040, 3040, 3050, 3054, 3082, 3087, 3089, 3089, 3090, 3104, 3112, 3116, 3117, 3118, 3130, 3141, 3147, 3158, 3164, 3179, 3219, 3475, 3758, 3842
Zero-point energy: 1217 kJ/mol
Entropy at 298.15 K (vibrations below 60 cm^-1 counted as 60): 716.3 J/(mol K)
Rotational constants (GHz): 0.221, 0.195, 0.138

### CCO[C@H]1CC[C@@H](C(=O)O)[C@H](C#N)C1, C10H15NO3

Vibrational wavenumbers, cm⁻¹: 40, 44, 50, 86, 96, 123, 157, 189, 242, 255, 288, 314, 353, 359, 395, 431, 473, 487, 541, 558, 611, 640, 695, 745, 821, 828, 840, 862, 902, 926, 943, 980, 1001, 1060, 1079, 1096, 1120, 1142, 1156, 1163, 1163, 1189, 1193, 1232, 1274, 1284, 1297, 1310, 1333, 1345, 1349, 1356, 1387, 1399, 1406, 1414, 1423, 1449, 1493, 1493, 1502, 1509, 1510, 1534, 1808, 2289, 2976, 2996, 3032, 3034, 3046, 3051, 3055, 3066, 3088, 3102, 3119, 3121, 3131, 3137, 3768
Zero-point energy: 645 kJ/mol
Entropy at 298.15 K (vibrations below 60 cm^-1 counted as 60): 497.4 J/(mol K)
Rotational constants (GHz): 0.957, 0.444, 0.368

### CCO[C@H]1CC[C@H](C(C)=O)C1, C9H16O2

Vibrational wavenumbers, cm⁻¹: 22, 55, 62, 101, 117, 138, 216, 224, 261, 278, 311, 393, 425, 469, 563, 591, 655, 716, 781, 822, 848, 881, 913, 928, 934, 968, 986, 1006, 1023, 1053, 1086, 1105, 1131, 1162, 1183, 1190, 1202, 1226, 1232, 1274, 1307, 1315, 1323, 1354, 1358, 1377, 1382, 1402, 1408, 1443, 1474, 1476, 1486, 1487, 1492, 1502, 1509, 1535, 1769, 2987, 3019, 3022, 3042, 3049, 3058, 3062, 3069, 3075, 3112, 3114, 3122, 3128, 3128, 3134, 3162
Zero-point energy: 629 kJ/mol
Entropy at 298.15 K (vibrations below 60 cm^-1 counted as 60): 457.6 J/(mol K)
Rotational constants (GHz): 2.557, 0.524, 0.518